Bonds broken and formed (computed, gas phase, 298.15 K, bond dissociation enthalpies in kJ/mol, from a machine-learned potential, ±2 kJ/mol)

COc1nnc(NN)s1 + hydrogen, [H][H] → methanol, CO + NNc1nncs1; broken O-C in COc1nnc(NN)s1 436.9, H-H in hydrogen, [H][H] 435.4; formed O-H in methanol, CO 438.1, C-H in NNc1nncs1 473.3; ΔH 872.3 - 911.4 = -39.1 kJ/mol